# Calculated isomers of C7H9N3OS (isolated molecules, 298.15 K, from a machine-learned potential, ±2 kJ/mol)

| isomer | relative enthalpy (kJ/mol) |
| --- | --- |
| C=C(C(C)=O)c1nnc(SC)[nH]1 | 148 |
| CSc1ccc(NC(C)=O)nn1 | 110 |
| NC(=O)[C@H]1CSCc2cn[nH]c21 | 47 |
| CSc1nccc(NC(C)=O)n1 | 3 |
| CCc1cc(S)nc(C(N)=O)n1 | 0 |